# Electron affinities of radicals (computed, gas phase, 298.15 K, from a machine-learned potential, ±0.02 eV)

radical: anion, electron affinity (eV)
N#Cc1csc(C[NH])n1: N#Cc1csc(C[NH-])n1, 1.869
CC(C)[CH]C(=O)c1c[nH]nn1: CC(C)[CH-]C(=O)c1c[nH]nn1, 1.990
C[C]1CC([N+](=O)[O-])OC1=O: C[C-]1CC([N+](=O)[O-])OC1=O, 2.216
O=C(O)C1=CC(Cc2ccccc2)=N[N]1: O=C(O)c1cc(Cc2ccccc2)n[n-]1, 3.598
[O]C(=O)c1cc(Cc2ccccc2)n[nH]1: O=C([O-])c1cc(Cc2ccccc2)n[nH]1, 4.074
CC(C)CC(=O)C1=C[N]N=N1: CC(C)CC(=O)c1c[n-]nn1, 4.079
[O]C(=O)c1nonc1F: O=C([O-])c1nonc1F, 4.463